Computed reaction enthalpies from bond strengths (isolated molecules, 298.15 K, bond dissociation enthalpies in kJ/mol, ±2 kJ/mol)

C#CCc1cnco1 + ClCl -> C#CCl + ClCc1cnco1; broken C-C in C#CCc1cnco1 454.3, Cl-Cl in ClCl 242.0; formed C-Cl in C#CCl 458.6, C-Cl in ClCc1cnco1 284.5; ΔH 696.3 - 743.1 = -46.8 kJ/mol